# Conformers, calculated (gas phase, atoms numbered as in the SMILES, hydrogens last, from a machine-learned potential, ±0.1 kcal/mol)

## CCN([C@H]1CCC[C@H]2OCNC[C@H]21)[C@@H]1CC[C@H]2CO[C@@H]2CCO1

conformer: shape | ΔE (kcal/mol)
1: C1-C2-N3-C4 -136°; C2-N3-C4-C5 -46°; C2-N3-C14-C15 -51°; N3 on C4 equatorial; O9 on C8 equatorial; C12 on C13 axial; C7 on C8 axial; C4 on C13 equatorial | 0.00
2: C1-C2-N3-C4 -49°; C2-N3-C4-C5 177°; C2-N3-C14-C15 50°; N3 on C4 equatorial; O9 on C8 equatorial; C12 on C13 axial; C7 on C8 axial; C4 on C13 equatorial | 0.04
3: C1-C2-N3-C4 67°; C2-N3-C4-C5 35°; C2-N3-C14-C15 -137°; N3 on C4 equatorial; O9 on C8 equatorial; C12 on C13 axial; C7 on C8 axial; C4 on C13 equatorial | 2.48
4: C1-C2-N3-C4 -109°; C2-N3-C4-C5 57°; C2-N3-C14-C15 67°; N3 on C4 equatorial; O9 on C8 equatorial; C12 on C13 axial; C7 on C8 axial; C4 on C13 equatorial | 2.85
5: C1-C2-N3-C4 -138°; C2-N3-C4-C5 26°; C2-N3-C14-C15 10°; N3 on C4 equatorial; O9 on C8 equatorial; C12 on C13 axial; C7 on C8 axial; C4 on C13 equatorial | 3.31

## CCN([C@H]1CCC[C@H]2OCNC[C@@H]21)[C@@H]1CC[C@H]2CO[C@H]2CCO1

1: C1-C2-N3-C4 84°; C2-N3-C4-C5 82°; C2-N3-C14-C15 75°; N3 on C4 equatorial; O9 on C8 equatorial; C12 on C13 equatorial; C7 on C8 equatorial; C4 on C13 equatorial | 0.00
2: C1-C2-N3-C4 -148°; C2-N3-C4-C5 -50°; C2-N3-C14-C15 -165°; N3 on C4 equatorial; O9 on C8 equatorial; C12 on C13 equatorial; C7 on C8 equatorial; C4 on C13 equatorial | 0.24
3: C1-C2-N3-C4 92°; C2-N3-C4-C5 -50°; C2-N3-C14-C15 -150°; N3 on C4 equatorial; O9 on C8 equatorial; C12 on C13 equatorial; C7 on C8 equatorial; C4 on C13 equatorial | 1.55
4: C1-C2-N3-C4 -128°; C2-N3-C4-C5 -58°; C2-N3-C14-C15 -57°; N3 on C4 equatorial; O9 on C8 equatorial; C12 on C13 equatorial; C7 on C8 equatorial; C4 on C13 equatorial | 3.42

## CCN([C@H]1CCC[C@@H]2OCNC[C@H]12)[C@@H]1CC[C@H]2CO[C@H]2CCO1

1: C1-C2-N3-C4 88°; C2-N3-C4-C5 -51°; C2-N3-C14-C15 -136° | 0.00
2: C1-C2-N3-C4 85°; C2-N3-C4-C5 76°; C2-N3-C14-C15 75° | 2.39
3: C1-C2-N3-C4 73°; C2-N3-C4-C5 -98°; C2-N3-C14-C15 68° | 2.89
4: C1-C2-N3-C4 103°; C2-N3-C4-C5 173°; C2-N3-C14-C15 67° | 3.16
5: C1-C2-N3-C4 -117°; C2-N3-C4-C5 -62°; C2-N3-C14-C15 -66° | 4.44

## CCN([C@H]1Cc2nnccc2[C@H](C#N)N1)[C@H](CCO)OC

1: C1-C2-N3-C4 -138°; C2-N3-C4-C5 -56°; C2-N3-C16-C17 40°; N3-C16-C17-C18 61°; C16-C17-C18-O19 57° | 0.00
2: C1-C2-N3-C4 -77°; C2-N3-C4-C5 152°; C2-N3-C16-C17 43°; N3-C16-C17-C18 145°; C16-C17-C18-O19 -69° | 0.12
3: C1-C2-N3-C4 116°; C2-N3-C4-C5 172°; C2-N3-C16-C17 62°; N3-C16-C17-C18 68°; C16-C17-C18-O19 61° | 1.53
4: C1-C2-N3-C4 70°; C2-N3-C4-C5 -98°; C2-N3-C16-C17 77°; N3-C16-C17-C18 59°; C16-C17-C18-O19 -71°; hydrogen bond O19-H···N3 2.00 Å | 1.58
5: C1-C2-N3-C4 -100°; C2-N3-C4-C5 54°; C2-N3-C16-C17 54°; N3-C16-C17-C18 78°; C16-C17-C18-O19 -82° | 2.14

## CCN([C@H]1Cc2nnccc2[C@@H](C#N)N1)[C@H](CCO)OC

1: C1-C2-N3-C4 134°; C2-N3-C4-C5 -73°; C2-N3-C16-C17 -89°; N3-C16-C17-C18 178°; C16-C17-C18-O19 75°; hydrogen bond O19-H···O20 1.98 Å | 0.00
2: C1-C2-N3-C4 -82°; C2-N3-C4-C5 -64°; C2-N3-C16-C17 47°; N3-C16-C17-C18 61°; C16-C17-C18-O19 173°; hydrogen bond N15-H···O20 2.18 Å | 2.02
3: C1-C2-N3-C4 -152°; C2-N3-C4-C5 -52°; C2-N3-C16-C17 -170°; N3-C16-C17-C18 169°; C16-C17-C18-O19 -58° | 2.78
4: C1-C2-N3-C4 -77°; C2-N3-C4-C5 -53°; C2-N3-C16-C17 -88°; N3-C16-C17-C18 -107°; C16-C17-C18-O19 54°; hydrogen bond O19-H···O20 2.14 Å | 3.75
5: C1-C2-N3-C4 62°; C2-N3-C4-C5 50°; C2-N3-C16-C17 55°; N3-C16-C17-C18 64°; C16-C17-C18-O19 -67°; hydrogen bond O19-H···N3 2.07 Å | 5.33

## CCN([C@H]1Cc2nnccc2[C@@H](C#N)N1)[C@@H](CCO)OC

1: C1-C2-N3-C4 -144°; C2-N3-C4-C5 -47°; C2-N3-C16-C17 89°; N3-C16-C17-C18 -174°; C16-C17-C18-O19 -75°; hydrogen bond O19-H···O20 1.99 Å | 0.00
2: C1-C2-N3-C4 -172°; C2-N3-C4-C5 153°; C2-N3-C16-C17 -89°; N3-C16-C17-C18 -58°; C16-C17-C18-O19 71°; hydrogen bond O19-H···N3 2.01 Å | 0.88
3: C1-C2-N3-C4 75°; C2-N3-C4-C5 90°; C2-N3-C16-C17 -44°; N3-C16-C17-C18 -160°; C16-C17-C18-O19 66° | 1.20
4: C1-C2-N3-C4 145°; C2-N3-C4-C5 -71°; C2-N3-C16-C17 164°; N3-C16-C17-C18 -169°; C16-C17-C18-O19 178°; hydrogen bond N15-H···O20 2.15 Å | 2.01
5: C1-C2-N3-C4 -75°; C2-N3-C4-C5 -56°; C2-N3-C16-C17 154°; N3-C16-C17-C18 -53°; C16-C17-C18-O19 -177°; hydrogen bond N15-H···O20 2.08 Å | 2.50